**Electron affinities of radicals (calculated, gas phase, 298.15 K, machine-learned potential, ±3 kJ/mol)**

{"radical": "NC(=O)[C]1NCCCCC1CCC1CCc2ncccc21", "anion": "NC(=O)[C-]1NCCCCC1CCC1CCc2ncccc21", "electron_affinity_kj_per_mol": 129}
{"radical": "NC(=O)C1[N]CCCCC1CCC1CCc2ncccc21", "anion": "NC(=O)C1[N-]CCCCC1CCC1CCc2ncccc21", "electron_affinity_kj_per_mol": 156}
{"radical": "[NH]C(=O)C1NCCCCC1CCC1CCc2ncccc21", "anion": "[NH-]C(=O)C1NCCCCC1CCC1CCc2ncccc21", "electron_affinity_kj_per_mol": 314}